Electron affinities of radicals, computed (gas phase, 298.15 K, ±0.02 eV):

radical	anion	electron affinity (eV)
C=CC(N)C(=O)OCC[NH]	C=CC(N)C(=O)OCC[NH-]	1.235
C=C[C](N)C(=O)OCC	C=C[C-](N)C(=O)OCC	1.315
C=CC([NH])C(=O)OCC	C=CC([NH-])C(=O)OCC	1.345
C=C[C](N)C(=O)OCCN	C=C[C-](N)C(=O)OCCN	1.400
C=C[C](N)C(=O)OCC(=O)OC	C=C[C-](N)C(=O)OCC(=O)OC	1.465
C=CC([NH])C(=O)OCC(=O)OC	C=CC([NH-])C(=O)OCC(=O)OC	1.479
C=CC([NH])C(=O)OCBr	C=CC([NH-])C(=O)OCBr	1.630
C=CC([NH])C(=O)OCCN	C=CC([NH-])C(=O)OCCN	1.728
C=C[C](N)C(=O)OCBr	C=C[C-](N)C(=O)OCBr	1.748
C=C[C](N)C(=O)OCC(N)=O	C=C[C-](N)C(=O)OCC(N)=O	1.759
C=CC(N)C(=O)O[CH]C(N)=O	C=CC(N)C(=O)O[CH-]C(N)=O	1.803
C=CC(N)C(=O)O[CH]C(=O)OC	C=CC(N)C(=O)O[CH-]C(=O)OC	1.982
C=CC(N)C(=O)O[CH]C(=O)O	C=CC(N)C(=O)O[CH-]C(=O)O	2.103
C=C[C](N)C(=O)OCC(=O)O	C=C[C-](N)C(=O)OCC(=O)O	2.114
C=CC(N)C(=O)OCC([NH])=O	C=CC(N)C(=O)OCC([NH-])=O	3.423
C=CC(N)C(=O)OCC([O])=O	C=CC(N)C(=O)OCC(=O)[O-]	4.039